Conformers (computed, gas phase, atoms numbered as in the SMILES, hydrogens last, ±0.4 kJ/mol):

CCO[C@@H]1CC[C@H](B(O)O)O[C@@H]1/C=N\OC(C)=O

{"conformer": "1", "shape": "C1-C2-O3-C4 -80°; C2-O3-C4-C5 -92°; C6-C7-B8-O9 -122°; C7-B8-O9-H30 0°; C7-B8-O10-H31 0°; O3 on C4 axial; B8 on C7 equatorial; C13 on C12 equatorial; hydrogen bond O9-H···O11 2.13 Å", "delta_e_kj_per_mol": 0.0}
{"conformer": "2", "shape": "C1-C2-O3-C4 -179°; C2-O3-C4-C5 -85°; C6-C7-B8-O9 70°; C7-B8-O9-H30 3°; C7-B8-O10-H31 179°; O3 on C4 axial; B8 on C7 equatorial; C13 on C12 equatorial", "delta_e_kj_per_mol": 16.8}
{"conformer": "3", "shape": "C1-C2-O3-C4 -82°; C2-O3-C4-C5 -84°; C6-C7-B8-O9 -112°; C7-B8-O9-H30 -2°; C7-B8-O10-H31 2°; hydrogen bond O9-H···O11 2.12 Å", "delta_e_kj_per_mol": 19.8}
{"conformer": "4", "shape": "C1-C2-O3-C4 -179°; C2-O3-C4-C5 -86°; C6-C7-B8-O9 -122°; C7-B8-O9-H30 179°; C7-B8-O10-H31 180°; O3 on C4 axial; B8 on C7 equatorial; C13 on C12 equatorial", "delta_e_kj_per_mol": 23.1}
{"conformer": "5", "shape": "C1-C2-O3-C4 75°; C2-O3-C4-C5 -123°; C6-C7-B8-O9 58°; C7-B8-O9-H30 180°; C7-B8-O10-H31 179°; O3 on C4 axial; B8 on C7 equatorial; C13 on C12 equatorial", "delta_e_kj_per_mol": 26.9}

CCO[C@@H]1CC[C@@](Br)(N(C)C)[C@](C)(C(=O)O)[C@H](N(C)CNO)C1

{"conformer": "1", "shape": "C1-C2-O3-C4 178°; C2-O3-C4-C5 -171°; C6-C7-N9-C10 179°; C7-C12-C14-O15 127°; C12-C14-O16-H43 -177°; hydrogen bond O22-H···O15 1.93 Å", "delta_e_kj_per_mol": 0.0}
{"conformer": "2", "shape": "C1-C2-O3-C4 176°; C2-O3-C4-C5 -159°; C6-C7-N9-C10 -175°; C7-C12-C14-O15 104°; C12-C14-O16-H43 -180°", "delta_e_kj_per_mol": 2.5}
{"conformer": "3", "shape": "C1-C2-O3-C4 178°; C2-O3-C4-C5 -155°; C6-C7-N9-C10 -47°; C7-C12-C14-O15 -59°; C12-C14-O16-H43 -179°", "delta_e_kj_per_mol": 10.9}

CCO[C@@H]1CC[C@@H](C(=O)O)[C@H](C#N)C1

{"conformer": "1", "shape": "C1-C2-O3-C4 178°; C2-O3-C4-C5 -161°; C6-C7-C8-O9 88°; C7-C8-O10-H26 177°; O3 on C4 equatorial; C8 on C7 equatorial; C12 on C11 equatorial", "delta_e_kj_per_mol": 0.0}
{"conformer": "2", "shape": "C1-C2-O3-C4 -174°; C2-O3-C4-C5 -75°; C6-C7-C8-O9 88°; C7-C8-O10-H26 178°; O3 on C4 equatorial; C8 on C7 equatorial; C12 on C11 equatorial", "delta_e_kj_per_mol": 0.4}
{"conformer": "3", "shape": "C1-C2-O3-C4 -176°; C2-O3-C4-C5 -75°; C6-C7-C8-O9 -92°; C7-C8-O10-H26 -179°; O3 on C4 equatorial; C8 on C7 equatorial; C12 on C11 equatorial", "delta_e_kj_per_mol": 4.0}
{"conformer": "4", "shape": "C1-C2-O3-C4 84°; C2-O3-C4-C5 -153°; C6-C7-C8-O9 88°; C7-C8-O10-H26 178°; O3 on C4 equatorial; C8 on C7 equatorial; C12 on C11 equatorial", "delta_e_kj_per_mol": 4.6}
{"conformer": "5", "shape": "C1-C2-O3-C4 72°; C2-O3-C4-C5 -115°; C6-C7-C8-O9 90°; C7-C8-O10-H26 177°; O3 on C4 equatorial; C8 on C7 equatorial; C12 on C11 equatorial", "delta_e_kj_per_mol": 7.0}